**Enthalpies of homolysis (computed, gas phase, 298.15 K, from a machine-learned potential, ±2 kJ/mol)**

**C=CCC(CC=O)CC(C)=O**

bond,radicals formed,enthalpy of homolysis (kJ/mol)
C-C,allyl radical ([CH2]C=C) + CC(=O)C[CH]CC=O,306.3
C-C,C=CC[CH]CC(C)=O + [CH2]C=O,342.8
C-C,C=CC[CH]CC=O + [CH2]C(C)=O,348.2
C-C,[CH2]C(CC=C)CC(C)=O + formyl radical ([CH]=O),349.5
C-C,[CH2]C(CC=C)CC=O + acetyl radical (C[C]=O),350.4
C-C,C=CCC(C[C]=O)CC=O + methyl radical ([CH3]),352.2
C-H,C=C[CH]C(CC=O)CC(C)=O + hydrogen atom ([H]),360.7
C-H,C=CCC(C[C]=O)CC(C)=O + hydrogen atom ([H]),371.2
C-H,C=CCC([CH]C=O)CC(C)=O + hydrogen atom ([H]),376.7
C-H,C=CCC([CH]C(C)=O)CC=O + hydrogen atom ([H]),383.9
C-H,C=CC[C](CC=O)CC(C)=O + hydrogen atom ([H]),400.1
C-H,[CH2]C(=O)CC(CC=C)CC=O + hydrogen atom ([H]),400.2
C-C,vinyl radical ([CH]=C) + [CH2]C(CC=O)CC(C)=O,422.2
C-H,C=[C]CC(CC=O)CC(C)=O + hydrogen atom ([H]),449.3
C-H,[CH]=CCC(CC=O)CC(C)=O + hydrogen atom ([H]),464.8

**C=CCC(CC=O)COC**

bond,radicals formed,enthalpy of homolysis (kJ/mol)
C-C,allyl radical ([CH2]C=C) + COC[CH]CC=O,313.5
C-O,C=CCC(C[O])CC=O + methyl radical ([CH3]),348.9
C-C,C=CC[CH]COC + [CH2]C=O,349.6
C-C,[CH2]C(CC=C)COC + formyl radical ([CH]=O),353.4
C-H,C=C[CH]C(CC=O)COC + hydrogen atom ([H]),359.4
C-C,C=CC[CH]CC=O + [CH2]OC,362.6
C-O,[CH2]C(CC=C)CC=O + methoxy radical (C[O]),363.2
C-H,C=CCC(C[C]=O)COC + hydrogen atom ([H]),373.2
C-H,C=CCC([CH]C=O)COC + hydrogen atom ([H]),385.0
C-H,C=CCC([CH]OC)CC=O + hydrogen atom ([H]),401.8
C-H,[CH2]OCC(CC=C)CC=O + hydrogen atom ([H]),402.8
C-H,C=CC[C](CC=O)COC + hydrogen atom ([H]),411.4
C-C,vinyl radical ([CH]=C) + [CH2]C(CC=O)COC,422.9
C-H,C=[C]CC(CC=O)COC + hydrogen atom ([H]),450.2
C-H,[CH]=CCC(CC=O)COC + hydrogen atom ([H]),466.1